# Geometry and vibrations (calculated, isolated molecules, Å, at the energy minimum)

## O=[N+]([O-])CBC(F)F, C2H4BF2NO2

Vibrational wavenumbers, cm⁻¹: 16, 30, 59, 125, 202, 327, 435, 495, 519, 594, 668, 740, 826, 949, 973, 986, 1069, 1116, 1176, 1196, 1320, 1367, 1405, 1408, 1420, 1614, 2698, 3053, 3067, 3127
Zero-point energy: 2.044 eV
Entropy at 298.15 K (vibrations below 60 cm^-1 counted as 60): 389.4 J/(mol K)
Rotational constants (GHz): 4.844, 0.876, 0.831

12
O=[N+]([O-])CBC(F)F
O 1.915 2.076 0.369
N 1.259 1.310 1.058
O 0.914 1.510 2.212
C 0.799 0.054 0.421
B -0.589 0.216 -0.265
C -1.201 -1.043 -1.017
F -0.412 -2.155 -0.889
F -2.409 -1.344 -0.449
H 0.736 -0.711 1.197
H 1.557 -0.249 -0.301
H -1.204 1.227 -0.248
H -1.366 -0.891 -2.087

## O=[N+]([O-])CBC1CC1, C4H8BNO2

Vibrational wavenumbers, cm⁻¹: 36, 49, 91, 102, 263, 296, 428, 456, 639, 668, 759, 786, 794, 845, 868, 900, 930, 950, 982, 1058, 1090, 1132, 1144, 1187, 1202, 1214, 1226, 1282, 1412, 1429, 1433, 1479, 1512, 1604, 2608, 3076, 3139, 3154, 3158, 3171, 3242, 3255
Zero-point energy: 3.413 eV
Entropy at 298.15 K (vibrations below 60 cm^-1 counted as 60): 385.2 J/(mol K)
Rotational constants (GHz): 4.218, 1.103, 1.095

16
O=[N+]([O-])CBC1CC1
O -2.630 0.658 1.215
N -1.651 0.172 1.762
O -1.616 -0.930 2.290
C -0.390 0.948 1.717
B 0.449 0.635 0.420
C 0.024 -0.341 -0.655
C 0.549 -0.122 -2.078
C 1.155 -1.191 -1.269
H -0.661 2.002 1.752
H 0.176 0.691 2.611
H 1.490 1.212 0.319
H -0.929 -0.851 -0.599
H -0.131 -0.399 -2.869
H 1.123 0.774 -2.256
H 2.150 -1.043 -0.879
H 0.890 -2.215 -1.481